## Calculated electron affinities of radicals (isolated molecules, 298.15 K, from a machine-learned potential, ±2 kJ/mol)

radical	anion	electron affinity (kJ/mol)
CC(C)(CC(F)(F)F)C([NH])=O	CC(C)(CC(F)(F)F)C([NH-])=O	304